# Deprotonation enthalpies (computed, gas phase, 298.15 K, ±3 kJ/mol)

## O=C(OC12CCCSC1CC2)C1CCCCC1

ion formed	atom	deprotonation enthalpy (kJ/mol)
O=C(OC12CCCSC1CC2)[C-]1CCCCC1	C	1526.5

## O=C(OC12CNCCCC1CCS2)c1noc(OC(F)(F)F)n1

ion formed	atom	deprotonation enthalpy (kJ/mol)
O=C(OC12C[N-]CCCC1CCS2)c1noc(OC(F)(F)F)n1	N	1578.7